# Tautomeric equilibria (computed, isolated molecules, 298.15 K, ±0.3 to 0.9 kcal/mol)

| tautomer A | tautomer B | ΔH (A to B) (kcal/mol) | ΔG (A to B) (kcal/mol) |
| --- | --- | --- | --- |
| C=C(O)NC1CCCC1N | CC(=O)NC1CCCC1N | -23.6 | -24.8 |
| CC(O)=NC1CCCC1N | CC(=O)NC1CCCC1N | -9.6 | -11.1 |
| C=C(O)CC#CCC(=O)OC | COC(=O)CC#CCC(C)=O | -11.6 | -12.2 |
| COC(O)=CC#CCC(C)=O | COC(=O)CC#CCC(C)=O | -16.7 | -16.8 |
| COC(O)=CC#CC=C(C)O | COC(=O)CC#CCC(C)=O | -21.4 | -21.8 |
| COC(=O)CC#CC=C(C)O | COC(=O)CC#CCC(C)=O | -4.2 | -4.5 |
| COCOC(=O)C(N)=C(C)O | COCOC(=O)C(N)C(C)=O | 1.1 | 0.9 |
| C=C(O)C(N)=C(O)OCOC | COCOC(=O)C(N)C(C)=O | -30.7 | -31.4 |
| C=C(O)C(N)C(=O)OCOC | COCOC(=O)C(N)C(C)=O | -10.1 | -10.8 |
| CN(C)C1CCN(C(=N)O)C(=O)C1 | CN(C)C1CCN(C(N)=O)C(=O)C1 | -13.4 | -14.0 |
| CN(C)C1C=C(O)N(C(N)=O)CC1 | CN(C)C1CCN(C(N)=O)C(=O)C1 | -19.4 | -20.0 |
| CN(C)C1C=C(O)N(C(=N)O)CC1 | CN(C)C1CCN(C(N)=O)C(=O)C1 | -37.1 | -37.2 |
| O=NOCCCC=CO | O=CCCCCON=O | -8.8 | -8.8 |
| C=CCN=CCCCl | C=CCNC=CCCl | 2.7 | 3.3 |
| COc1ccc(C(C)=CC=C(O)O)cc1 | COc1ccc(C(C)=CCC(=O)O)cc1 | -20.5 | -19.9 |
| CC(=NO)N(C)C | CC(N=O)N(C)C | 21.6 | 21.4 |
| OC(CS)=Nc1cccc(Br)c1 | O=C(CS)Nc1cccc(Br)c1 | -11.7 | -12.0 |
| OC(=CS)Nc1cccc(Br)c1 | O=C(CS)Nc1cccc(Br)c1 | -19.3 | -19.5 |
| OC(C=S)Nc1cccc(Br)c1 | O=C(CS)Nc1cccc(Br)c1 | -27.6 | -27.9 |
| Cc1cocc1C=C(O)c1nnc(=O)c2ccc[nH]c1-2 | Cc1cocc1CC(=O)c1nnc(O)c2cccnc12 | -22.6 | -23.1 |
| Cc1cocc1CC(=O)c1n[nH]c(=O)c2cccnc12 | Cc1cocc1CC(=O)c1nnc(O)c2cccnc12 | 10.5 | 10.6 |
| Cc1cocc1CC(=O)c1nnc(=O)c2ccc[nH]c1-2 | Cc1cocc1CC(=O)c1nnc(O)c2cccnc12 | -7.1 | -7.4 |
| Cc1cocc1C=C(O)C1N=NC(=O)c2cccnc21 | Cc1cocc1CC(=O)c1nnc(O)c2cccnc12 | -26.3 | -26.4 |
| CC(=O)OCNC(O)C(N)C=O | CC(=O)OCNC(=O)C(N)CO | -15.5 | -15.8 |
| C=C(O)OCNC(O)C(N)=CO | CC(=O)OCNC(=O)C(N)CO | -51.0 | -51.4 |
| C=C(O)OCNC(O)C(N)C=O | CC(=O)OCNC(=O)C(N)CO | -44.6 | -45.2 |
| CC(=O)OCNC(O)C(=N)CO | CC(=O)OCNC(=O)C(N)CO | -21.2 | -21.7 |
| C#CC1C=C(O)N(OC)CC1 | C#CC1CCN(OC)C(=O)C1 | -18.6 | -18.9 |